Calculated heats of reaction (gas phase, 298.15 K, from a machine-learned potential, ±3 kJ/mol)

reaction: reaction enthalpy (kJ/mol)
NC(=O)c1nc(Br)c[nH]1 + C = Cc1nc(Br)c[nH]1 + NC=O: 51
NC(=O)c1nc(Br)c[nH]1 + Cl = NC(=O)c1nc(Cl)c[nH]1 + Br: 4
NC(=O)c1nc(Br)c[nH]1 + ClCl = NC(=O)c1nc(Br)c(Cl)[nH]1 + Cl: -104
NC(=O)c1nc(Br)c[nH]1 + O[N+](=O)[O-] = NC(=O)c1nc(Br)c([N+](=O)[O-])[nH]1 + O: -98
NC(=O)c1nc(C(=O)O)c[nH]1 + ClCl = NC(=O)c1nc(C(=O)O)c(Cl)[nH]1 + Cl: -99
NC(=O)c1nc(C(=O)O)c[nH]1 + C = Cc1nc(C(=O)O)c[nH]1 + NC=O: 43
NC(=O)c1nc(C(=O)O)c[nH]1 + O[N+](=O)[O-] = NC(=O)c1nc(C(=O)O)c([N+](=O)[O-])[nH]1 + O: -78
NC(=O)c1nc(C(=O)O)c[nH]1 + CN = CNC(=O)c1c[nH]c(C(N)=O)n1 + O: -42
NC(=O)c1nc(C(F)(F)F)c[nH]1 + O = N + O=C(O)c1nc(C(F)(F)F)c[nH]1: 24
NC(=O)c1nc(C(F)(F)F)c[nH]1 + C = Cc1c[nH]c(C(N)=O)n1 + FC(F)F: 13
NC(=O)c1nc(C(F)(F)F)c[nH]1 + ClCl = NC(=O)c1nc(C(F)(F)F)c(Cl)[nH]1 + Cl: -95
NC(=O)c1nc(C(F)(F)F)c[nH]1 + C = Cc1nc(C(F)(F)F)c[nH]1 + NC=O: 48
NC(=O)c1nc(C2CC2)c[nH]1 + ClCl = NC(=O)c1nc(C2CC2Cl)c[nH]1 + Cl: -125
NC(=O)c1nc(C2CC2)c[nH]1 + [H][H] = CCCc1c[nH]c(C(N)=O)n1: -154
NC(=O)c1nc(C2CC2)c[nH]1 + O = N + O=C(O)c1nc(C2CC2)c[nH]1: 13
NC(=O)c1nc(C2CC2)c[nH]1 + [H][H] = CC(C)c1c[nH]c(C(N)=O)n1: -160
NC(=O)c1nc(C=O)c[nH]1 + C#N = N#CC(O)c1c[nH]c(C(N)=O)n1: -39
NC(=O)c1nc(C=O)c[nH]1 + O[N+](=O)[O-] = NC(=O)c1nc(C=O)c([N+](=O)[O-])[nH]1 + O: -86
NC(=O)c1nc(C=O)c[nH]1 + O = N + O=Cc1c[nH]c(C(=O)O)n1: 23
NC(=O)c1nc(C=O)c[nH]1 + [H][H] = NC(=O)c1nc(CO)c[nH]1: -62
NC(=O)c1nc(CO)c[nH]1 + C = Cc1nc(CO)c[nH]1 + NC=O: 50
NC(=O)c1nc(CO)c[nH]1 + ClCl = NC(=O)c1nc(C(O)Cl)c[nH]1 + Cl: -138
NC(=O)c1nc(CO)c[nH]1 + O = N + O=C(O)c1nc(CO)c[nH]1: 21
NC(=O)c1nc(CO)c[nH]1 + O[N+](=O)[O-] = NC(=O)c1nc(CO)c([N+](=O)[O-])[nH]1 + O: -113
NC(=O)c1nc(Cc2ccccc2)c[nH]1 + ClCl = NC(=O)c1nc(C(Cl)c2ccccc2)c[nH]1 + Cl: -116
NC(=O)c1nc(Cc2ccccc2)c[nH]1 + C = Cc1nc(Cc2ccccc2)c[nH]1 + NC=O: 53
NC(=O)c1nc(Cc2ccccc2)c[nH]1 + C = Cc1c[nH]c(C(N)=O)n1 + Cc1ccccc1: 12
NC(=O)c1nc(Cc2ccccc2)c[nH]1 + ClCl = NC(=O)c1nc(Cc2ccccc2Cl)c[nH]1 + Cl: -124
NC(=O)c1nc(F)c[nH]1 + O = N + O=C(O)c1nc(F)c[nH]1: 23
NC(=O)c1nc(F)c[nH]1 + C = Cc1nc(F)c[nH]1 + NC=O: 51
NC(=O)c1nc(F)c[nH]1 + O[N+](=O)[O-] = NC(=O)c1nc(F)c([N+](=O)[O-])[nH]1 + O: -97
NC(=O)c1nc(F)c[nH]1 + ClCl = NC(=O)c1nc(F)c(Cl)[nH]1 + Cl: -100